## Calculated vibrations (gas phase, harmonic)

### C/C(=C/Cl)P(C)C, C5H10ClP

Frequencies (harmonic, cm-1): 38, 139, 177, 192, 204, 228, 253, 270, 273, 329, 466, 478, 570, 689, 726, 807, 829, 850, 886, 920, 968, 1027, 1055, 1148, 1304, 1315, 1331, 1415, 1466, 1467, 1475, 1480, 1494, 1498, 1631, 3030, 3031, 3035, 3100, 3115, 3116, 3119, 3129, 3137, 3197
Zero-point energy: 361 kJ/mol
Entropy at 298.15 K (vibrations below 60 cm^-1 counted as 60): 399.9 J/(mol K)
Rotational constants (GHz): 2.569, 1.235, 0.958

### C/C(=C\Cl)P(C)C, C5H10ClP

Frequencies (harmonic, cm-1): 42, 81, 139, 183, 202, 211, 243, 277, 285, 313, 407, 466, 682, 719, 722, 804, 823, 845, 884, 913, 968, 1003, 1055, 1140, 1315, 1316, 1330, 1412, 1466, 1467, 1477, 1481, 1491, 1500, 1640, 3031, 3032, 3040, 3103, 3116, 3119, 3128, 3130, 3136, 3213
Zero-point energy: 361 kJ/mol
Entropy at 298.15 K (vibrations below 60 cm^-1 counted as 60): 408.4 J/(mol K)
Rotational constants (GHz): 3.598, 0.841, 0.819

### C#C/C=C/C(=C)[C@@H]1CO1, C8H8O

Frequencies (harmonic, cm-1): 57, 105, 127, 153, 204, 258, 307, 409, 425, 484, 616, 617, 624, 657, 726, 781, 859, 888, 932, 936, 983, 995, 1030, 1052, 1108, 1161, 1182, 1276, 1290, 1308, 1329, 1430, 1460, 1527, 1638, 1677, 2156, 3113, 3129, 3157, 3169, 3176, 3213, 3258, 3463
Zero-point energy: 350 kJ/mol
Entropy at 298.15 K (vibrations below 60 cm^-1 counted as 60): 393.7 J/(mol K)
Rotational constants (GHz): 3.998, 0.799, 0.690

### C#C/C=C\C(=C)[C@@H]1CO1, C8H8O

Frequencies (harmonic, cm-1): 52, 75, 139, 197, 223, 284, 316, 393, 455, 508, 620, 641, 651, 722, 744, 776, 802, 871, 895, 937, 950, 988, 1007, 1048, 1102, 1157, 1176, 1232, 1285, 1318, 1400, 1455, 1462, 1527, 1624, 1670, 2150, 3113, 3154, 3157, 3162, 3180, 3212, 3258, 3460
Zero-point energy: 350 kJ/mol
Entropy at 298.15 K (vibrations below 60 cm^-1 counted as 60): 390.0 J/(mol K)
Rotational constants (GHz): 2.394, 1.415, 0.934